# Reaction thermochemistry, calculated (gas phase, 298.15 K, from a machine-learned potential, ±0.03 eV)

reaction: heat of reaction (eV); ΔG (eV)
- O=P(O)(O)OCCCCBr + hydrogen chloride (Cl) ⇌ O=P(O)(O)OCCCCCl + hydrogen bromide (Br): 0.034; 0.053
- O=P(O)(O)OCCCCBr + ammonia (N) ⇌ NCCCCOP(=O)(O)O + hydrogen bromide (Br): -0.024; 0.069
- O=P(O)(O)OCCCCBr + chlorine (ClCl) ⇌ O=P(O)(O)OC(Cl)CCCBr + hydrogen chloride (Cl): -1.355; -1.291
- O=P(O)(O)OCCCCBr ⇌ C=CCCOP(=O)(O)O + hydrogen bromide (Br): 0.762; 0.255